Conformers (computed, gas phase, atoms numbered as in the SMILES, hydrogens last, ±0.4 kJ/mol):

N[C@@]1(N(C#C[C@@H]2CCCCCO2)Cn2cccn2)CCOC1:

conformer: shape, energy above the lowest (kJ/mol)
1: H23-N1-C2-N3 66°; N1-C2-N3-C4 65°; C2-N3-C13-N14 65°; N3-C13-N14-C15 70°, 0.0
2: H23-N1-C2-N3 -56°; N1-C2-N3-C4 66°; C2-N3-C13-N14 72°; N3-C13-N14-C15 79°; hydrogen bond N1-H···N18 2.27 Å, 4.0
3: H23-N1-C2-N3 156°; N1-C2-N3-C4 177°; C2-N3-C13-N14 66°; N3-C13-N14-C15 78°, 4.1
4: H23-N1-C2-N3 -175°; N1-C2-N3-C4 -177°; C2-N3-C13-N14 62°; N3-C13-N14-C15 -101°, 16.2
5: H23-N1-C2-N3 163°; N1-C2-N3-C4 85°; C2-N3-C13-N14 -59°; N3-C13-N14-C15 113°, 21.0

N[C@@]1(N(C#C[C@H]2CCCCCO2)Cn2cccn2)CCOC1:

1: H23-N1-C2-N3 58°; N1-C2-N3-C4 178°; C2-N3-C13-N14 60°; N3-C13-N14-C15 72°, 0.0
2: H23-N1-C2-N3 61°; N1-C2-N3-C4 -64°; C2-N3-C13-N14 -72°; N3-C13-N14-C15 -81°; hydrogen bond N1-H···N18 2.26 Å, 10.4
3: H23-N1-C2-N3 63°; N1-C2-N3-C4 64°; C2-N3-C13-N14 77°; N3-C13-N14-C15 86°; hydrogen bond N1-H···N18 2.24 Å, 10.5
4: H23-N1-C2-N3 60°; N1-C2-N3-C4 46°; C2-N3-C13-N14 132°; N3-C13-N14-C15 91°, 11.2
5: H23-N1-C2-N3 -87°; N1-C2-N3-C4 -180°; C2-N3-C13-N14 63°; N3-C13-N14-C15 75°, 14.1